**Computed conformers of C#Cn1ccnc1CS[C@@H]1COCC[C@H]2NCSC[C@H]21 (gas phase, atoms numbered as in the SMILES, hydrogens last, machine-learned potential, ±0.4 kJ/mol)**

conformer: shape | relative energy (kJ/mol)
1: N6-C7-C8-S9 101°; C7-C8-S9-C10 -52°; C8-S9-C10-C11 -132°; C14 on C15 axial; C10 on C20 equatorial | 0.00
2: N6-C7-C8-S9 -100°; C7-C8-S9-C10 67°; C8-S9-C10-C11 -165°; C14 on C15 axial; C10 on C20 equatorial | 0.28
3: N6-C7-C8-S9 117°; C7-C8-S9-C10 -52°; C8-S9-C10-C11 91°; C14 on C15 equatorial; C10 on C20 axial | 1.66
4: N6-C7-C8-S9 98°; C7-C8-S9-C10 -67°; C8-S9-C10-C11 -77°; C14 on C15 axial; C10 on C20 equatorial | 1.95
5: N6-C7-C8-S9 37°; C7-C8-S9-C10 66°; C8-S9-C10-C11 48°; C14 on C15 equatorial; C10 on C20 axial | 2.37